# Calculated tautomers (isolated molecules, 298.15 K, ±0.02 eV)

| tautomer A | tautomer B | ΔH (A to B) (eV) | ΔG (A to B) (eV) | B at equilibrium (%) |
| --- | --- | --- | --- | --- |
| COC(=O)CC(C)(C)OC(C)=O | C=C(O)OC(C)(C)CC(=O)OC | 1.047 | 1.099 | <1 |
| COC(=O)CC(C)(C)OC(C)=O | C=C(O)OC(C)(C)C=C(O)OC | 2.255 | 2.268 | <1 |
| COC(=O)CC(C)(C)OC(C)=O | COC(O)=CC(C)(C)OC(C)=O | 1.143 | 1.142 | <1 |
| COC(=O)CC(C)(C)S | COC(O)=CC(C)(C)S | 1.099 | 1.093 | <1 |
| COC(=O)CC(C)(C)S(C)(=O)=O | COC(O)=CC(C)(C)S(C)(=O)=O | 0.873 | 0.919 | <1 |
| COC(C)(C)CC(=O)O | COC(C)(C)C=C(O)O | 0.872 | 0.889 | <1 |
| COC(C)(C)CC(C)=O | C=C(O)CC(C)(C)OC | 0.355 | 0.390 | <1 |
| COC(C)(C)CC(C)=O | COC(C)(C)C=C(C)O | 0.231 | 0.274 | <1 |
| COC(C)(C)CC=O | COC(C)(C)C=CO | 0.173 | 0.246 | <1 |
| COC(C)(C)COC(C)=O | C=C(O)OCC(C)(C)OC | 1.106 | 1.139 | <1 |
| COCC(C)(C)C(N)=O | COCC(C)(C)C(=N)O | 0.533 | 0.548 | <1 |
| COCC(C)(C)NC(C)=O | COCC(C)(C)N=C(C)O | 0.538 | 0.576 | <1 |
| COCC(C)(C)NC(C)=O | C=C(O)NC(C)(C)COC | 1.110 | 1.173 | <1 |
| CSC(C)(C)CC(C)=O | CSC(C)(C)C=C(C)O | 0.247 | 0.262 | <1 |
| CSC(C)(C)CC(C)=O | C=C(O)CC(C)(C)SC | 0.401 | 0.428 | <1 |
| CSC(C)(C)CNC(C)=O | CSC(C)(C)CN=C(C)O | 0.623 | 0.687 | <1 |
| CSC(C)(C)CNC(C)=O | C=C(O)NCC(C)(C)SC | 1.070 | 1.112 | <1 |
| CSC(C)(C)COC(C)=O | C=C(O)OCC(C)(C)SC | 1.156 | 1.146 | <1 |